Proton affinities, computed (gas phase, 298.15 K, from a machine-learned potential, ±0.4 kcal/mol):

c1c[nH]nn1:

ion formed,atom,proton affinity (kcal/mol)
c1c[nH+]n[nH]1,N,213.4
c1c[nH][nH+]n1,N,200.9

O=C=CCC1CCC1:

ion formed,atom,proton affinity (kcal/mol)
[OH+]=C=CCC1CCC1,O,167.9